# Calculated tautomeric equilibria (gas phase, 298.15 K, ±0.7 kcal/mol)

tautomer A: tautomer B, ΔH (A to B) (kcal/mol), ΔG (A to B) (kcal/mol), B at equilibrium (%)
- O=C1OCC1B(O)O: OB(O)C1=C(O)OC1, 24.7, 24.5, <1
- Oc1cc(Cc2ccccc2)on1: O=c1cc(Cc2ccccc2)o[nH]1, 2.9, 2.9, <1
- CC(=O)NCC(O)Cc1ccccc1: C=C(O)NCC(O)Cc1ccccc1, 29.1, 29.3, <1
- CC(=O)NCC(O)Cc1ccccc1: CC(O)=NCC(O)Cc1ccccc1, 13.5, 13.7, <1
- CC(=O)Nc1cccc(C(=O)NCC=O)c1: C=C(O)Nc1cccc(C(=O)NC=CO)c1, 30.0, 31.6, <1
- CC(=O)Nc1cccc(C(=O)NCC=O)c1: C=C(O)Nc1cccc(C(O)=NC=CO)c1, 40.3, 41.4, <1
- CC(=O)Nc1cccc(C(=O)NCC=O)c1: CC(=O)Nc1cccc(C(O)=NCC=O)c1, 14.8, 15.5, <1
- CC(=O)Nc1cccc(C(=O)NCC=O)c1: CC(O)=Nc1cccc(C(O)=NC=CO)c1, 26.9, 27.9, <1